# Enthalpies of isomers of C7H12OS, computed (gas phase, 298.15 K, from a machine-learned potential, ±0.8 kJ/mol)

{"isomer": "C=CC[C@H]1C[C@@H]1[S@@](C)=O", "relative_enthalpy_kj_per_mol": 0.0}
{"isomer": "C=CC[C@H]1C[C@H]1[S@](C)=O", "relative_enthalpy_kj_per_mol": 6.5}
{"isomer": "C=CC[C@H]1C[C@@H]1[S@](C)=O", "relative_enthalpy_kj_per_mol": 1.5}
{"isomer": "C=CC[C@H]1C[C@H]1[S@@](C)=O", "relative_enthalpy_kj_per_mol": 9.3}